**Isomers of C6H8O4 (computed, gas phase, 298.15 K, ±0.009 eV)**

isomer	enthalpy above the lowest of these (eV)
O=CC/C=C/CC(=O)OO	0.000
O=CC/C=C\CC(=O)OO	0.056